# Calculated reaction thermochemistry (isolated molecules, 298.15 K, ±3 kJ/mol)

{"reaction": "CC(=O)OCNC(=O)NCS(C)(=O)=O + O = CC(=O)OCNC(=O)O + CS(=O)(=O)CN", "type": "hydrolysis of the C(=O)-N bond", "reaction_enthalpy_kj_per_mol": 17.7}
{"reaction": "CC(=O)OCNC(=O)NCS(C)(=O)=O + O = CC(=O)O + CS(=O)(=O)CNC(=O)NCO", "type": "hydrolysis of the C(=O)-O bond", "reaction_enthalpy_kj_per_mol": 10.9}
{"reaction": "CC(=O)OCNC(=O)NCS(C)(=O)=O + O = CC(=O)OCN + CS(=O)(=O)CNC(=O)O", "type": "hydrolysis of the C(=O)-N bond", "reaction_enthalpy_kj_per_mol": 19.1}
{"reaction": "CC(=O)OCNC(=O)NCS(C)(=O)=O + C = CC + CS(=O)(=O)CNC(=O)NCOC=O", "type": "exchange of groups with methane", "reaction_enthalpy_kj_per_mol": 44.6}
{"reaction": "CC(=O)OCNC(=O)NCS(C)(=O)=O + ClCl = CC(=O)OCNC(=O)NC(Cl)S(C)(=O)=O + Cl", "type": "chlorination of a saturated carbon", "reaction_enthalpy_kj_per_mol": -91.1}
{"reaction": "CC(=O)OCNC(=O)NCS(C)(=O)=O + ClCl = CC(=O)OC(Cl)NC(=O)NCS(C)(=O)=O + Cl", "type": "chlorination of a saturated carbon", "reaction_enthalpy_kj_per_mol": -108.8}
{"reaction": "CP(C)Oc1nnc[nH]1 + ClCl = CP(CCl)Oc1nnc[nH]1 + Cl", "type": "chlorination of a saturated carbon", "reaction_enthalpy_kj_per_mol": -105.8}
{"reaction": "CP(C)Oc1nnc[nH]1 + O[N+](=O)[O-] = CP(C)Oc1nnc([N+](=O)[O-])[nH]1 + O", "type": "nitration of the aromatic ring with nitric acid", "reaction_enthalpy_kj_per_mol": -99.0}
{"reaction": "CP(C)Oc1nnc[nH]1 + ClCl = CP(C)Oc1nnc(Cl)[nH]1 + Cl", "type": "chlorination of the aromatic ring", "reaction_enthalpy_kj_per_mol": -109.7}
{"reaction": "COc1ccc(C(F)(F)F)o1 + ClCl = COc1oc(C(F)(F)F)cc1Cl + Cl", "type": "chlorination of the aromatic ring", "reaction_enthalpy_kj_per_mol": -98.0}
{"reaction": "COc1ccc(C(F)(F)F)o1 + ClCl = COc1cc(Cl)c(C(F)(F)F)o1 + Cl", "type": "chlorination of the aromatic ring", "reaction_enthalpy_kj_per_mol": -97.6}
{"reaction": "COc1ccc(C(F)(F)F)o1 + O[N+](=O)[O-] = COc1oc(C(F)(F)F)cc1[N+](=O)[O-] + O", "type": "nitration of the aromatic ring with nitric acid", "reaction_enthalpy_kj_per_mol": -102.7}
{"reaction": "COc1ccc(C(F)(F)F)o1 + ClCl = FC(F)(F)c1ccc(OCCl)o1 + Cl", "type": "chlorination of a saturated carbon", "reaction_enthalpy_kj_per_mol": -118.4}
{"reaction": "COc1ccc(C(F)(F)F)o1 + C = COc1ccc(C)o1 + FC(F)F", "type": "exchange of groups with methane", "reaction_enthalpy_kj_per_mol": 6.4}
{"reaction": "COc1ccc(C(F)(F)F)o1 + O[N+](=O)[O-] = COc1cc([N+](=O)[O-])c(C(F)(F)F)o1 + O", "type": "nitration of the aromatic ring with nitric acid", "reaction_enthalpy_kj_per_mol": -89.4}